Geometry (computed, isolated molecules, Å, at the energy minimum)

35
C16H12N4O3
H -0.5346 0.4595 5.2314
C -0.1712 1.7121 -5.3235
H -0.3150 0.9260 2.8895
H 0.4065 -1.4692 1.0856
C -0.5464 0.5165 -5.9122
H -0.6457 1.7778 -1.3371
H 0.0993 2.5584 -5.9407
N 1.1957 -3.7407 8.2790
C 0.9628 -2.1715 3.7444
C 1.1862 -2.9036 4.8964
C -0.8246 -0.4513 -3.7215
N -0.3899 0.8828 -1.7301
C 0.9932 -3.1104 7.3296
H 1.2953 -2.5576 2.7914
C 0.3211 -0.9337 3.8323
C 0.3406 3.1628 -3.4298
C -0.0882 -0.1140 -0.8688
O 0.2246 -1.2485 -1.1197
O -1.2997 3.4381 -1.9381
C 0.0203 -0.0828 2.6851
N -0.1326 3.9472 -2.5378
C -0.1342 1.8590 -3.9330
N 0.1640 -1.1828 6.2339
H -0.5772 0.4271 -6.9880
H 1.6791 -3.8637 4.8682
C -0.8703 -0.5665 -5.1019
H -1.0556 -1.2965 -3.0938
C -0.0436 -0.4991 5.1134
H -1.5558 4.1563 -1.3543
C 0.7681 -2.3687 6.1140
C -0.4559 0.7564 -3.1273
C 0.1146 -0.4843 1.4167
O -0.1851 0.3901 0.4084
H 1.2118 3.5845 -3.9174
H -1.1574 -1.5096 -5.5441

Structure: N#Cc1ccc(/C=C/OC(=O)Nc2ccccc2/C=N\O)cn1

35
C16H12N4O3
H 3.4213 -4.6801 -1.7904
C -1.2508 -2.2177 -1.0003
H 1.2937 -5.6900 -2.5714
C 1.2908 -4.7459 -2.0471
C -2.8073 2.9173 1.3477
H -0.2265 4.8921 2.2477
H 1.8372 4.1739 0.8538
C -0.1008 3.1511 0.9934
C 0.0958 -4.0841 -1.8115
C 1.2773 -2.3104 -0.6848
C -4.2238 2.7469 1.5445
C 2.4800 -2.9688 -0.9257
C 2.4817 -4.1788 -1.6079
C -0.8846 2.1583 0.3813
N 1.2149 -1.1082 0.0223
N -2.1942 2.0213 0.5590
H 0.2723 -0.7804 0.2152
H 3.2121 2.1524 0.5655
N -5.3621 2.6382 1.7236
H -2.7106 0.2306 -0.0972
O 3.3360 -0.1903 -0.1711
H -2.6953 4.6812 2.5599
C -0.7735 4.0897 1.7719
N -1.4231 -1.0762 -0.4403
C 2.1815 -0.1715 0.1579
C 0.0591 -2.8587 -1.1402
O 1.5670 0.8972 0.7780
O -2.7427 -0.6712 -0.4679
H -0.8359 -4.5099 -2.1598
H -0.4330 1.4397 -0.2836
C 2.1409 2.1296 0.6995
H 3.4004 -2.5242 -0.5825
C 1.3570 3.2063 0.8261
H -2.1098 -2.7367 -1.4193
C -2.1452 3.9775 1.9539

Structure: N#Cc1ccc(/C=C\OC(=O)Nc2ccccc2/C=N/O)cn1